Conformers (calculated, isolated molecules, atoms numbered as in the SMILES, hydrogens last, machine-learned potential, ±0.1 kcal/mol)

**CC(=O)CN(C(=O)O)c1ccc([N+](=O)[O-])cc1**

conformer	shape	relative energy (kcal/mol)
1	C1-C2-C4-N5 -159°; C2-C4-N5-C6 69°; C4-N5-C6-O7 6°; N5-C6-O8-H23 178°; C4-N5-C9-C10 -134°	0.00
2	C1-C2-C4-N5 -172°; C2-C4-N5-C6 76°; C4-N5-C6-O7 8°; N5-C6-O8-H23 -178°; C4-N5-C9-C10 106°	0.50
3	C1-C2-C4-N5 -29°; C2-C4-N5-C6 88°; C4-N5-C6-O7 5°; N5-C6-O8-H23 178°; C4-N5-C9-C10 34°	1.38
4	C1-C2-C4-N5 -24°; C2-C4-N5-C6 89°; C4-N5-C6-O7 -174°; N5-C6-O8-H23 179°; C4-N5-C9-C10 -155°	1.45

**CC(=O)CN(C(=O)O)c1ccco1**

conformer	shape	relative energy (kcal/mol)
1	C1-C2-C4-N5 -16°; C2-C4-N5-C6 98°; C4-N5-C6-O7 -180°; N5-C6-O8-H19 178°; C4-N5-C9-C10 -176°	0.00
2	C1-C2-C4-N5 -23°; C2-C4-N5-C6 93°; C4-N5-C6-O7 -1°; N5-C6-O8-H19 179°; C4-N5-C9-C10 -143°	0.02
3	C1-C2-C4-N5 171°; C2-C4-N5-C6 87°; C4-N5-C6-O7 -175°; N5-C6-O8-H19 179°; C4-N5-C9-C10 177°	0.15
4	C1-C2-C4-N5 -179°; C2-C4-N5-C6 87°; C4-N5-C6-O7 6°; N5-C6-O8-H19 180°; C4-N5-C9-C10 174°	0.41

**CC(=O)CN(C(=O)O)c1ccncc1**

conformer	shape	relative energy (kcal/mol)
1	C1-C2-C4-N5 -161°; C2-C4-N5-C6 70°; C4-N5-C6-O7 6°; N5-C6-O8-H20 178°; C4-N5-C9-C10 -139°	0.00
2	C1-C2-C4-N5 -169°; C2-C4-N5-C6 75°; C4-N5-C6-O7 7°; N5-C6-O8-H20 -178°; C4-N5-C9-C10 112°	0.74
3	C1-C2-C4-N5 -25°; C2-C4-N5-C6 92°; C4-N5-C6-O7 -175°; N5-C6-O8-H20 179°; C4-N5-C9-C10 17°	0.75
4	C1-C2-C4-N5 -26°; C2-C4-N5-C6 88°; C4-N5-C6-O7 5°; N5-C6-O8-H20 178°; C4-N5-C9-C10 29°	0.77
5	C1-C2-C4-N5 38°; C2-C4-N5-C6 -129°; C4-N5-C6-O7 8°; N5-C6-O8-H20 179°; C4-N5-C9-C10 -150°	1.44

**CC(=O)CN(CC(=O)O)C(=O)O**

conformer	shape	relative energy (kcal/mol)
1	C1-C2-C4-N5 -157°; C2-C4-N5-C6 -108°; C4-N5-C6-C7 105°; N5-C6-C7-O8 162°; C6-C7-O9-H20 -2°; hydrogen bond O9-H···O3 1.79 Å	0.00
2	C1-C2-C4-N5 173°; C2-C4-N5-C6 76°; C4-N5-C6-C7 74°; N5-C6-C7-O8 -3°; C6-C7-O9-H20 179°	0.56
3	C1-C2-C4-N5 85°; C2-C4-N5-C6 64°; C4-N5-C6-C7 -93°; N5-C6-C7-O8 -1°; C6-C7-O9-H20 -179°	0.72
4	C1-C2-C4-N5 -180°; C2-C4-N5-C6 76°; C4-N5-C6-C7 111°; N5-C6-C7-O8 -117°; C6-C7-O9-H20 -1°; hydrogen bond O9-H···O11 1.80 Å	1.20
5	C1-C2-C4-N5 -38°; C2-C4-N5-C6 -86°; C4-N5-C6-C7 -81°; N5-C6-C7-O8 0°; C6-C7-O9-H20 -180°	1.54

**CC(=O)CN(CN)C(=O)O**

conformer	shape	relative energy (kcal/mol)
1	C1-C2-C4-N5 -164°; C2-C4-N5-C6 -82°; C4-N5-C6-N7 100°; N5-C6-N7-H18 -49°; C4-N5-C8-O9 4°; hydrogen bond N7-H···O3 2.27 Å	0.00
2	C1-C2-C4-N5 -168°; C2-C4-N5-C6 -85°; C4-N5-C6-N7 100°; N5-C6-N7-H18 67°; C4-N5-C8-O9 -173°	0.38
3	C1-C2-C4-N5 169°; C2-C4-N5-C6 84°; C4-N5-C6-N7 67°; N5-C6-N7-H18 -164°; C4-N5-C8-O9 -7°	1.82
4	C1-C2-C4-N5 34°; C2-C4-N5-C6 84°; C4-N5-C6-N7 93°; N5-C6-N7-H18 62°; C4-N5-C8-O9 6°	1.85
5	C1-C2-C4-N5 174°; C2-C4-N5-C6 85°; C4-N5-C6-N7 66°; N5-C6-N7-H18 -163°; C4-N5-C8-O9 173°	1.89

**CC(=O)CN(CO)C(=O)O**

conformer	shape	relative energy (kcal/mol)
1	C1-C2-C4-N5 -149°; C2-C4-N5-C6 -83°; C4-N5-C6-O7 88°; N5-C6-O7-H18 -44°; C4-N5-C8-O9 3°; hydrogen bond O7-H···O3 1.93 Å	0.00
2	C1-C2-C4-N5 -159°; C2-C4-N5-C6 -94°; C4-N5-C6-O7 48°; N5-C6-O7-H18 42°; C4-N5-C8-O9 9°; hydrogen bond O7-H···O3 2.08 Å	0.04
3	C1-C2-C4-N5 169°; C2-C4-N5-C6 92°; C4-N5-C6-O7 -49°; N5-C6-O7-H18 -50°; C4-N5-C8-O9 169°; hydrogen bond O7-H···O3 2.24 Å	0.52
4	C1-C2-C4-N5 -28°; C2-C4-N5-C6 -77°; C4-N5-C6-O7 105°; N5-C6-O7-H18 71°; C4-N5-C8-O9 -172°; hydrogen bond O7-H···O9 2.26 Å	1.33
5	C1-C2-C4-N5 174°; C2-C4-N5-C6 86°; C4-N5-C6-O7 75°; N5-C6-O7-H18 72°; C4-N5-C8-O9 177°	1.83